Calculated reaction energies (gas phase, 298.15 K, machine-learned potential, ±1.2 kcal/mol)

reaction	reaction enthalpy (kcal/mol)	ΔG (kcal/mol)
O=C(NCC(Cc1cnsc1)NO)C1CSCO1 + O ⇌ NCC(Cc1cnsc1)NO + O=C(O)C1CSCO1	12.0	9.0
O=C(NCC(Cc1cnsc1)NO)C1CSCO1 + O[N+](=O)[O-] ⇌ O=C(NCC(Cc1cnsc1[N+](=O)[O-])NO)C1CSCO1 + O	-24.5	-22.6
O=C(NCC(Cc1cnsc1)NO)C1CSCO1 + C ⇌ CC(Cc1cnsc1)NO + CNC(=O)C1CSCO1	7.3	2.0
O=C(NCC(Cc1cnsc1)NO)C1CSCO1 + OO ⇌ O=C(NCC(Cc1cnsc1)NO)C1CS(=O)CO1 + O	-50.4	-48.9
O=C(NCC(c1nsc(B(O)O)n1)[N+](=O)[O-])NC(=O)c1nnns1 + C ⇌ Cc1nsc(B(O)O)n1 + O=C(NCC[N+](=O)[O-])NC(=O)c1nnns1	0.0	-4.2
O=C(NCC(c1nsc(B(O)O)n1)[N+](=O)[O-])NC(=O)c1nnns1 + ClCl ⇌ O=C(NC(=O)c1nnns1)NC(Cl)C(c1nsc(B(O)O)n1)[N+](=O)[O-] + Cl	-17.8	-17.8
O=C(NCC(c1nsc(B(O)O)n1)[N+](=O)[O-])NC(=O)c1nnns1 + O ⇌ NCC(c1nsc(B(O)O)n1)[N+](=O)[O-] + O=C(O)NC(=O)c1nnns1	9.6	6.5
O=C(NCC(c1nsc(B(O)O)n1)[N+](=O)[O-])NC(=O)c1nnns1 + ClCl ⇌ O=C(NCC(Cl)(c1nsc(B(O)O)n1)[N+](=O)[O-])NC(=O)c1nnns1 + Cl	-16.8	-14.8
O=C(NCCC1CCCO1)Nc1ccnnc1 + C ⇌ CCC1CCCO1 + CNC(=O)Nc1ccnnc1	8.1	4.4
O=C(NCCC1CCCO1)Nc1ccnnc1 + C ⇌ CC1CCCO1 + CCNC(=O)Nc1ccnnc1	5.9	2.7
O=C(NCCC1CCCO1)Nc1ccnnc1 + ClCl ⇌ O=C(NCCC1CCCO1)Nc1cnnc(Cl)c1 + Cl	-28.8	-27.4
O=C(NCCC1CCCO1)Nc1ccnnc1 + ClCl ⇌ O=C(NCCC1CCCO1)Nc1ccnnc1Cl + Cl	-31.2	-30.3
O=C(NCCCc1ccccc1)c1nc(SC=NO)oc1Br + O[N+](=O)[O-] ⇌ O=C(NCCCc1cccc([N+](=O)[O-])c1)c1nc(SC=NO)oc1Br + O	-31.0	-28.9
O=C(NCCCc1ccccc1)c1nc(SC=NO)oc1Br + C ⇌ CCCNC(=O)c1nc(SC=NO)oc1Br + Cc1ccccc1	6.4	0.9
O=C(NCCCc1ccccc1)c1nc(SC=NO)oc1Br + ClCl ⇌ O=C(NCCC(Cl)c1ccccc1)c1nc(SC=NO)oc1Br + Cl	-25.6	-25.9
O=C(NCCCc1ccccc1)c1nc(SC=NO)oc1Br + O[N+](=O)[O-] ⇌ O=C(NCCCc1ccc([N+](=O)[O-])cc1)c1nc(SC=NO)oc1Br + O	-31.5	-29.5
O=C(NCCc1cccc2ccc3c(c12)NCCC3)c1nnon1 + ClCl ⇌ O=C(NCC(Cl)c1cccc2ccc3c(c12)NCCC3)c1nnon1 + Cl	-27.6	-27.5
O=C(NCCc1cccc2ccc3c(c12)NCCC3)c1nnon1 + O ⇌ NCCc1cccc2ccc3c(c12)NCCC3 + O=C(O)c1nnon1	12.6	9.4
O=C(NCCc1cccc2ccc3c(c12)NCCC3)c1nnon1 + C ⇌ Cc1nnon1 + O=CNCCc1cccc2ccc3c(c12)NCCC3	4.1	0.0
O=C(NCCc1cccc2ccc3c(c12)NCCC3)c1nnon1 + O[N+](=O)[O-] ⇌ O=C(NCCc1ccc([N+](=O)[O-])c2ccc3c(c12)NCCC3)c1nnon1 + O	-24.5	-23.8